One bond to hydrogen stretched or pressed, computed positions (Å) and forces (meV/Å, ±9). Atoms in the order of the SMILES, hydrogens last

molecule                       bond    relaxed length (Å)  length (Å)  force on H, away from its neighbour (meV/Å)  energy above the relaxed shape (meV)
C=CC[C@@H](C=C)C[C@H](C#N)C=C  C6–H20  1.082               0.952       6658                                         381
C[Si](C)(C)/C=C/C=C\c1cccs1    C4–H22  1.091               1.003       3717                                         149

C=CC[C@@H](C=C)C[C@H](C#N)C=C

27
positions, forces
C 2.255 -1.976 -2.912 26 8 8
C 1.232 -2.040 -2.062 -22 -12 5
C 1.255 -1.471 -0.678 4 -3 6
C 0.208 -0.368 -0.463 -34 -10 -16
C -1.184 -0.908 -0.609 -69 -95 67
C -2.083 -0.464 -1.486 -1420 -4765 4089
C 0.401 0.253 0.922 -11 20 -19
C -0.536 1.438 1.208 -26 -13 3
C -0.331 2.489 0.201 -2 27 -28
N -0.149 3.304 -0.600 0 -22 27
C -0.317 1.988 2.591 -41 -3 29
C -1.237 1.934 3.551 49 3 -34
H 2.188 -2.394 -3.905 1 2 -5
H 3.188 -1.503 -2.632 -16 -7 -6
H 0.309 -2.515 -2.377 3 5 0
H 2.248 -1.067 -0.470 10 2 -1
H 1.072 -2.266 0.053 0 4 -6
H 0.363 0.405 -1.221 15 12 -8
H -1.453 -1.714 0.069 26 -11 19
H -1.874 0.241 -2.091 1461 4929 -4230
H -3.075 -0.891 -1.540 16 -65 70
H 0.220 -0.499 1.692 -4 -19 16
H 1.435 0.586 1.030 16 7 5
H -1.572 1.104 1.114 26 6 5
H 0.658 2.419 2.788 7 4 -3
H -1.034 2.310 4.542 -1 9 9
H -2.216 1.513 3.367 -15 -8 -2

C[Si](C)(C)/C=C/C=C\c1cccs1

29
positions, forces
C -1.660 0.822 -1.470 6 -23 -31
Si -1.321 2.022 -0.081 56 12 52
C -2.906 2.418 0.827 -11 5 -8
C -0.593 3.604 -0.761 2279 -1593 2166
C -0.106 1.256 1.104 1 -41 3
C 0.388 0.008 0.973 -1 38 8
C 1.308 -0.599 1.916 9 -28 -12
C 1.926 -1.790 1.773 -8 -2 -14
C 1.877 -2.651 0.597 7 32 25
C 1.831 -2.326 -0.737 -4 -26 -26
C 1.829 -3.462 -1.588 -8 41 -8
C 1.880 -4.636 -0.892 3 -35 0
S 1.935 -4.364 0.794 6 -13 11
H -2.376 1.247 -2.175 0 2 2
H -0.750 0.586 -2.024 -14 5 11
H -2.078 -0.115 -1.098 -2 8 1
H -2.723 3.106 1.654 4 1 3
H -3.360 1.516 1.238 0 -3 -4
H -3.631 2.888 0.160 2 -2 4
H 0.326 3.406 -1.313 31 -29 55
H -0.354 4.301 0.044 43 -44 36
H -1.236 4.061 -1.381 -2392 1682 -2294
H 0.243 1.833 1.960 -3 -2 -1
H 0.073 -0.607 0.138 -2 -3 -5
H 1.485 -0.050 2.833 -3 9 11
H 2.522 -2.154 2.601 -1 1 3
H 1.839 -1.307 -1.092 0 0 3
H 1.800 -3.411 -2.665 1 0 2
H 1.889 -5.640 -1.281 0 8 5